Isomers, calculated (isolated molecules, 298.15 K)

C14H22ClN3O3S (±1.3 kJ/mol):

isomer: enthalpy above the lowest of these (kJ/mol)
CSC(=O)N1CCCC[C@H]2[C@H](OC(=O)[C@H]3CCN3)[C@@H](Cl)N[C@H]21: 26.7
CSC(=O)N1CCCC[C@H]2[C@H](OC(=O)[C@H]3CCN3)[C@H](Cl)N[C@@H]21: 24.6
CSC(=O)N1CCCC[C@H]2[C@@H](OC(=O)[C@H]3CCN3)[C@H](Cl)N[C@@H]21: 22.1
CSC(=O)N1CCCC[C@H]2[C@H](OC(=O)[C@@H]3CCN3)[C@H](Cl)N[C@H]21: 0.0

C15H20 (±1 kJ/mol):

CC(C)[C@H]1C=CCC[C@H]1c1ccccc1: 9.3
CC(C)[C@H]1C=CCC[C@@H]1c1ccccc1: 0.0

C17H18N4O2 (±4 kJ/mol):

CCOc1ccc2c([C@H](O)NCc3ccncn3)cncc2c1: 40.8
CCOCNc1ccc2c(NC(=O)c3ccccn3)[nH]cc2c1: 0.0

C11H16N4O (±1.1 kJ/mol):

C[C@@H]1CC[C@H](NC(=O)c2cnncn2)CC1: 2.8
C[C@@H]1CC[C@@H](NC(=O)c2cnncn2)CC1: 0.0